**Calculated geometry of OB(O)[C@@H]1CC[C@H]1CCl, C5H10BClO2 (gas phase, Å, at the energy minimum)**

Rotational constants (GHz): 1.667, 1.072, 0.680

19
OB(O)[C@@H]1CC[C@H]1CCl C5H10BClO2
H 0.369 2.488 0.517
H -2.803 0.032 1.014
O 1.170 2.425 -0.011
H 1.327 -2.194 -0.437
C -0.907 -0.093 -0.013
H 0.838 -1.162 -1.787
B 1.494 1.138 -0.322
C -1.746 0.202 1.198
C -0.846 -1.579 -0.438
H 0.890 -0.366 1.165
O 2.609 0.920 -1.076
H -0.998 -2.232 0.422
H 3.056 1.743 -1.285
C 0.644 -0.108 0.128
C 0.656 -1.394 -0.739
Cl -1.605 1.924 1.703
H -1.424 -0.387 2.053
H -1.222 0.540 -0.845
H -1.501 -1.897 -1.246